Calculated tautomeric equilibria (isolated molecules, 298.15 K, from a machine-learned potential, ±2 kJ/mol)

| tautomer A | tautomer B | ΔH (A to B) (kJ/mol) | ΔG (A to B) (kJ/mol) | B at equilibrium (%) |
| --- | --- | --- | --- | --- |
| Nc1ccc(C2CC(=O)N2)cc1 | Nc1ccc(C2CC(O)=N2)cc1 | 67.5 | 68.3 | <1 |
| Nc1ccc(C2CC(=O)N2)cc1 | Nc1ccc(C2C=C(O)N2)cc1 | 133.2 | 133.5 | <1 |
| Nc1ccc(C2CNC2=O)cc1 | Nc1ccc(C2CN=C2O)cc1 | 63.9 | 65.1 | <1 |
| Nc1ccc(C2CNC2=O)cc1 | Nc1ccc(C2=C(O)NC2)cc1 | 110.7 | 110.3 | <1 |
| Nc1ccc(C2NC(=O)C2C=O)cc1 | Nc1ccc(C2N=C(O)C2C=O)cc1 | 72.0 | 72.5 | <1 |
| Nc1ccc(C2NC(=O)C2C=O)cc1 | Nc1ccc(C2N=C(O)C2=CO)cc1 | 97.8 | 99.7 | <1 |
| Nc1ccc(C2NC(=O)C2C=O)cc1 | Nc1ccc(C2NC(O)=C2C=O)cc1 | 82.6 | 84.9 | <1 |
| Nc1ccc(C2NC(=O)C2C=O)cc1 | Nc1ccc(C2NC(=O)C2=CO)cc1 | 27.1 | 27.7 | <1 |
| O=C(O)C1C(=O)NC1CO | O=C(O)C1=C(O)NC1CO | 84.0 | 82.3 | <1 |
| O=C(O)C1C(=O)NC1CO | O=C(O)C1C(O)=NC1CO | 70.6 | 66.4 | <1 |
| O=C(O)C1C(=O)NC1CO | OCC1N=C(O)C1=C(O)O | 149.2 | 147.0 | <1 |
| O=C(O)C1C(=O)NC1CO | O=C1NC(CO)C1=C(O)O | 74.5 | 72.8 | <1 |
| O=C(O)C1C(=O)NC1O | O=C(O)C1=C(O)NC1O | 92.8 | 91.7 | <1 |
| O=C(O)C1C(=O)NC1O | O=C1NC(O)C1=C(O)O | 85.7 | 84.7 | <1 |
| O=C(O)C1C(=O)NC1O | O=C(O)C1C(O)=NC1O | 81.5 | 78.8 | <1 |
| O=C(O)C1C(=O)NC1O | OC1=NC(O)C1=C(O)O | 175.1 | 171.8 | <1 |
| O=C(O)C1C(=O)NC1c1ccc(F)cc1 | O=C(O)C1C(O)=NC1c1ccc(F)cc1 | 67.7 | 68.7 | <1 |
| O=C(O)C1C(=O)NC1c1ccc(F)cc1 | O=C1NC(c2ccc(F)cc2)C1=C(O)O | 79.9 | 81.1 | <1 |
| O=C(O)C1C(=O)NC1c1ccc(F)cc1 | O=C(O)C1=C(O)NC1c1ccc(F)cc1 | 85.0 | 86.4 | <1 |
| O=C(O)C1C(=O)NC1c1ccc(F)cc1 | OC1=NC(c2ccc(F)cc2)C1=C(O)O | 160.5 | 160.4 | <1 |
| O=C(O)C1NC(=O)C1OC(F)(F)F | OC1=NC(=C(O)O)C1OC(F)(F)F | 172.2 | 173.1 | <1 |
| O=C(O)C1NC(=O)C1OC(F)(F)F | O=C(O)C1N=C(O)C1OC(F)(F)F | 60.7 | 61.2 | <1 |
| O=C(O)C1NC(=O)C1OC(F)(F)F | O=C1NC(=C(O)O)C1OC(F)(F)F | 112.6 | 111.4 | <1 |
| O=C(O)C1NC(=O)C1OC(F)(F)F | O=C(O)C1NC(O)=C1OC(F)(F)F | 124.6 | 124.0 | <1 |
| O=C(O)C1NC(=O)C1Oc1ccccc1 | OC(O)=C1NC(O)=C1Oc1ccccc1 | 242.9 | 241.7 | <1 |
| O=C(O)C1NC(=O)C1Oc1ccccc1 | O=C(O)C1NC(O)=C1Oc1ccccc1 | 128.1 | 128.1 | <1 |
| O=C(O)C1NC(=O)C1Oc1ccccc1 | O=C1NC(=C(O)O)C1Oc1ccccc1 | 114.2 | 112.1 | <1 |
| O=C(O)C1NC(=O)C1Oc1ccccc1 | O=C(O)C1N=C(O)C1Oc1ccccc1 | 62.9 | 63.9 | <1 |